Calculated reaction enthalpies from bond strengths (isolated molecules, 298.15 K, bond dissociation enthalpies in kcal/mol, from a machine-learned potential, ±0.5 kcal/mol)

COC(=O)N1CC1c1ccc(OC)cc1 + C (methane) → COC(=O)N1CC1C + COc1ccccc1 (anisole): ΔH 4.9 kcal/mol
  broken: C-C in COC(=O)N1CC1c1ccc(OC)cc1 112.0, C-H in C (methane) 104.7
  formed: C-C in COC(=O)N1CC1C 98.1, C-H in COc1ccccc1 (anisole) 113.7

COCC1CN1[N+](=O)[O-] + CCl (chloromethane) → COC (dimethyl ether) + O=[N+]([O-])N1CC1CCl: ΔH 3.4 kcal/mol
  broken: O-C in COCC1CN1[N+](=O)[O-] 84.1, C-Cl in CCl (chloromethane) 83.6
  formed: O-C in COC (dimethyl ether) 83.5, C-Cl in O=[N+]([O-])N1CC1CCl 80.8

COCN1CC1 + OO (hydrogen peroxide) → ON1CC1 + COCO: ΔH -28.9 kcal/mol
  broken: N-C in COCN1CC1 78.7, O-O in OO (hydrogen peroxide) 50.1
  formed: N-O in ON1CC1 60.0, C-O in COCO 97.7

CON1CC1OC(F)(F)F + ClCl (chlorine) → Cl (hydrogen chloride) + FC(F)(F)OC1CN1OCCl: ΔH -31.4 kcal/mol
  broken: H-C in CON1CC1OC(F)(F)F 98.2, Cl-Cl in ClCl (chlorine) 57.8
  formed: H-Cl in Cl (hydrogen chloride) 103.0, C-Cl in FC(F)(F)OC1CN1OCCl 84.4

CON1CC1c1cccs1 + CCl (chloromethane) → C (methane) + CON1C(Cl)C1c1cccs1: ΔH -3.4 kcal/mol
  broken: H-C in CON1CC1c1cccs1 104.4, C-Cl in CCl (chloromethane) 83.6
  formed: H-C in C (methane) 104.7, C-Cl in CON1C(Cl)C1c1cccs1 86.7